Proton affinities, computed (isolated molecules, 298.15 K, machine-learned potential, ±0.6 kcal/mol)

COCC1CC1C=Cc1ccncc1

| ion formed | atom | proton affinity (kcal/mol) |
| --- | --- | --- |
| COCC1CC1C=Cc1cc[nH+]cc1 | N | 234.5 |
| C[OH+]CC1CC1C=Cc1ccncc1 | O | 201.4 |

COc1ccc(C2CC2C=CC(F)(F)F)cc1

| ion formed | atom | proton affinity (kcal/mol) |
| --- | --- | --- |
| C[OH+]c1ccc(C2CC2C=CC(F)(F)F)cc1 | O | 187.8 |

COc1ccc(C2CC2C=CN)cc1

| ion formed | atom | proton affinity (kcal/mol) |
| --- | --- | --- |
| COc1ccc(C2CC2C=C[NH3+])cc1 | N | 214.6 |
| C[OH+]c1ccc(C2CC2C=CN)cc1 | O | 189.1 |

CP(C)C1CC1C=CC(C)(C)C

| ion formed | atom | proton affinity (kcal/mol) |
| --- | --- | --- |
| C[PH+](C)C1CC1C=CC(C)(C)C | P | 233.2 |

CP(C)C=CC1CC1OC(F)(F)F

| ion formed | atom | proton affinity (kcal/mol) |
| --- | --- | --- |
| C[PH+](C)C=CC1CC1OC(F)(F)F | P | 230.4 |
| CP(C)C=CC1CC1[OH+]C(F)(F)F | O | 173.8 |

CP(C)C=CC1CC1c1ccc(F)cc1

| ion formed | atom | proton affinity (kcal/mol) |
| --- | --- | --- |
| C[PH+](C)C=CC1CC1c1ccc(F)cc1 | P | 233.4 |

CS(=O)C1CC1C=Cc1ccc(F)cc1

| ion formed | atom | proton affinity (kcal/mol) |
| --- | --- | --- |
| CS(=[OH+])C1CC1C=Cc1ccc(F)cc1 | O | 218.2 |

CSC1CC1C=CCCO

| ion formed | atom | proton affinity (kcal/mol) |
| --- | --- | --- |
| CSC1CC1C=CCC[OH2+] | O | 206.4 |
| C[SH+]C1CC1C=CCCO | S | 203.4 |

CSC=CC1CC1

| ion formed | atom | proton affinity (kcal/mol) |
| --- | --- | --- |
| C[SH+]C=CC1CC1 | S | 204.8 |

CSC=CC1CC1B(O)O

| ion formed | atom | proton affinity (kcal/mol) |
| --- | --- | --- |
| C[SH+]C=CC1CC1B(O)O | S | 205.5 |
| CSC=CC1CC1B(O)[OH2+] | O | 193.2 |

CSC=CC1CC1Oc1ccccc1

| ion formed | atom | proton affinity (kcal/mol) |
| --- | --- | --- |
| C[SH+]C=CC1CC1Oc1ccccc1 | S | 206.4 |
| CSC=CC1CC1[OH+]c1ccccc1 | O | 201.8 |